# Computed enthalpies of isomers (gas phase, 298.15 K)

## C12H20O2Si (±0.7 kcal/mol)

isomer                                  enthalpy above the lowest of these (kcal/mol)
COc1ccc(COC[Si](C)(C)C)cc1              20.4
COc1ccc(CO[SiH2]C(C)(C)C)cc1            8.4
C[Si](C)(C)[C@@H](O)[C@@H](O)Cc1ccccc1  0.0

## C3H5ClN2O2 (±0.18 kcal/mol)

isomer                 enthalpy above the lowest of these (kcal/mol)
O=[N+]([O-])C/C=N\CCl  2.5
O=[N+]([O-])C/C=N/CCl  0.0

## C7H12ClNO (±0.2 kcal/mol)

isomer                  enthalpy above the lowest of these (kcal/mol)
C=CO[C@@H](/C=C\CN)CCl  1.3
C=CO[C@@H](/C=C/CN)CCl  0.0

## C6H11NO2 (±0.19 kcal/mol)

isomer               enthalpy above the lowest of these (kcal/mol)
COCC/N=C\[C@@H]1CO1  3.3
COCC/N=C/[C@@H]1CO1  0.0